Heats of reaction, computed (isolated molecules, 298.15 K, machine-learned potential, ±0.6 kcal/mol):

{"reaction": "CCCC(CN)C(N)=O + chlorine (ClCl) = NCC(CCCCl)C(N)=O + hydrogen chloride (Cl)", "type": "chlorination of a saturated carbon", "reaction_enthalpy_kcal_per_mol": -30.6, "gibbs_energy_of_reaction_kcal_per_mol": -29.7}
{"reaction": "C#Cc1conn1 + chlorine (ClCl) = C#Cc1nnoc1Cl + hydrogen chloride (Cl)", "type": "chlorination of the aromatic ring", "reaction_enthalpy_kcal_per_mol": -24.2, "gibbs_energy_of_reaction_kcal_per_mol": -23.9}
{"reaction": "O=CCOC[N+](=O)[O-] + hydrogen peroxide (OO) = O=C(O)COC[N+](=O)[O-] + water (O)", "type": "oxidation of the C(=O)-H group with hydrogen peroxide", "reaction_enthalpy_kcal_per_mol": -88.4, "gibbs_energy_of_reaction_kcal_per_mol": -87.1}
{"reaction": "CC1C2CCCCC12F + chlorine (ClCl) = CC1C2CCC(Cl)CC12F + hydrogen chloride (Cl)", "type": "chlorination of a saturated carbon", "reaction_enthalpy_kcal_per_mol": -31.5, "gibbs_energy_of_reaction_kcal_per_mol": -31.0}
{"reaction": "COCC(C)(C)CO + methane (C) = CC(C)CO + CCOC", "type": "exchange of groups with methane", "reaction_enthalpy_kcal_per_mol": 6.9, "gibbs_energy_of_reaction_kcal_per_mol": 3.8}